# Reaction enthalpies from bond strengths, calculated (gas phase, 298.15 K, bond dissociation enthalpies in kcal/mol, machine-learned potential, ±0.5 kcal/mol)

CSCC(=O)C[N+](=O)[O-] + ammonia (N) -> CSCN + O=CC[N+](=O)[O-]; broken C-C in CSCC(=O)C[N+](=O)[O-] 78.1, N-H in ammonia (N) 107.2; formed C-N in CSCN 79.5, C-H in O=CC[N+](=O)[O-] 90.5; ΔH 185.3 - 170.0 = 15.3 kcal/mol